# Computed conformers (gas phase, atoms numbered as in the SMILES, hydrogens last, ±0.1 kcal/mol)

## CP(C)[C@@H]1CC[C@@H](NC(=O)[C@H]2CC[C@@H](S(C)(=O)=O)CSC2)NC1

conformer: shape, energy above the lowest (kcal/mol)
- 1: C1-P2-C4-C5 -60°; C6-C7-N8-C9 -88°; C7-N8-C9-O10 -4°; N8-C9-C11-C12 108°; C13-C14-S15-C16 -67°; P2 on C4 equatorial; N8 on C7 equatorial, 0.00
- 2: C1-P2-C4-C5 -67°; C6-C7-N8-C9 -166°; C7-N8-C9-O10 5°; N8-C9-C11-C12 142°; C13-C14-S15-C16 58°; P2 on C4 equatorial; N8 on C7 equatorial, 0.26
- 3: C1-P2-C4-C5 -68°; C6-C7-N8-C9 -112°; C7-N8-C9-O10 1°; N8-C9-C11-C12 123°; C13-C14-S15-C16 59°; P2 on C4 equatorial; N8 on C7 equatorial, 1.04
- 4: C1-P2-C4-C5 45°; C6-C7-N8-C9 -72°; C7-N8-C9-O10 10°; N8-C9-C11-C12 109°; C13-C14-S15-C16 -174°; P2 on C4 equatorial; N8 on C7 equatorial, 1.36
- 5: C1-P2-C4-C5 -179°; C6-C7-N8-C9 -72°; C7-N8-C9-O10 10°; N8-C9-C11-C12 114°; C13-C14-S15-C16 -66°; P2 on C4 equatorial; N8 on C7 equatorial, 1.83

## C=C[C@@H](C[C@H](C=C)c1ccc(OC)cc1)C(=C)C

- 1: C1-C2-C3-C4 -6°; C2-C3-C4-C5 -177°; C3-C4-C5-C6 -177°; C4-C5-C6-C7 113°; C4-C5-C8-C9 57°, 0.00
- 2: C1-C2-C3-C4 -4°; C2-C3-C4-C5 -177°; C3-C4-C5-C6 -174°; C4-C5-C6-C7 -128°; C4-C5-C8-C9 -129°, 0.01
- 3: C1-C2-C3-C4 119°; C2-C3-C4-C5 -177°; C3-C4-C5-C6 -176°; C4-C5-C6-C7 114°; C4-C5-C8-C9 58°, 0.33
- 4: C1-C2-C3-C4 -8°; C2-C3-C4-C5 -76°; C3-C4-C5-C6 -74°; C4-C5-C6-C7 -6°; C4-C5-C8-C9 -105°, 1.70
- 5: C1-C2-C3-C4 -7°; C2-C3-C4-C5 -77°; C3-C4-C5-C6 -75°; C4-C5-C6-C7 -5°; C4-C5-C8-C9 -103°, 1.77

## C=C[C@H](C[C@H](C=C)C(=C)C)c1ccc(OC)cc1

- 1: C1-C2-C3-C4 3°; C2-C3-C4-C5 176°; C3-C4-C5-C6 -65°; C4-C5-C6-C7 123°; C4-C5-C8-C9 15°, 0.00
- 2: C1-C2-C3-C4 3°; C2-C3-C4-C5 176°; C3-C4-C5-C6 -65°; C4-C5-C6-C7 126°; C4-C5-C8-C9 -116°, 0.44
- 3: C1-C2-C3-C4 -117°; C2-C3-C4-C5 64°; C3-C4-C5-C6 -178°; C4-C5-C6-C7 118°; C4-C5-C8-C9 -124°, 0.95
- 4: C1-C2-C3-C4 14°; C2-C3-C4-C5 69°; C3-C4-C5-C6 -179°; C4-C5-C6-C7 -4°; C4-C5-C8-C9 -123°, 0.95
- 5: C1-C2-C3-C4 -115°; C2-C3-C4-C5 62°; C3-C4-C5-C6 -174°; C4-C5-C6-C7 121°; C4-C5-C8-C9 27°, 1.08

## C[S@@](=O)CNC(=O)CCl

- 1: C1-S2-C4-N5 -63°; S2-C4-N5-C6 107°; C4-N5-C6-O7 4°; N5-C6-C8-Cl9 5°, 0.00
- 2: C1-S2-C4-N5 -174°; S2-C4-N5-C6 -104°; C4-N5-C6-O7 -6°; N5-C6-C8-Cl9 -2°, 1.29
- 3: C1-S2-C4-N5 75°; S2-C4-N5-C6 -102°; C4-N5-C6-O7 3°; N5-C6-C8-Cl9 1°, 1.96

## N#CCC1=C[C@@H]1C(F)F

- 1: C2-C3-C4-C5 -4°; C5-C6-C7-F8 -151°, 0.00
- 2: C2-C3-C4-C5 -4°; C5-C6-C7-F8 -38°, 0.67
- 3: C2-C3-C4-C5 -129°; C5-C6-C7-F8 79°, 0.76
- 4: C2-C3-C4-C5 119°; C5-C6-C7-F8 86°, 0.99
- 5: C2-C3-C4-C5 127°; C5-C6-C7-F8 -150°, 2.00

## CN(C)C(=O)C[S@@](C)=O

- 1: C1-N2-C4-O5 -178°; N2-C4-C6-S7 -88°; C4-C6-S7-C8 -51°, 0.00
- 2: C1-N2-C4-O5 2°; N2-C4-C6-S7 81°; C4-C6-S7-C8 73°, 1.59
- 3: C1-N2-C4-O5 177°; N2-C4-C6-S7 90°; C4-C6-S7-C8 170°, 1.74
- 4: C1-N2-C4-O5 4°; N2-C4-C6-S7 170°; C4-C6-S7-C8 73°, 2.11
- 5: C1-N2-C4-O5 -177°; N2-C4-C6-S7 168°; C4-C6-S7-C8 73°, 2.67